Electron affinities of radicals (computed, isolated molecules, 298.15 K, ±0.02 eV)

| radical | anion | electron affinity (eV) |
| --- | --- | --- |
| [NH]c1ccc(S)cc1C1CC1 | [NH-]c1ccc(S)cc1C1CC1 | 1.896 |
| Nc1ccc([S])cc1C1CC1 | Nc1ccc([S-])cc1C1CC1 | 2.007 |